**Bond dissociation enthalpy by substituent (calculated, gas phase, 298.15 K, machine-learned potential, ±0.02 eV)**

substituent     molecule              product                       bond dissociation enthalpy (eV)
methylsulfonyl  CSCC(C)CS(C)(=O)=O    CSC[C](C)CS(C)(=O)=O + [H]    4.107
isopropyl       CSCC(C)CC(C)C         CSC[C](C)CC(C)C + [H]         4.112
acetamido       CSCC(C)CNC(C)=O       CSC[C](C)CNC(C)=O + [H]       4.126
aminomethyl     CSCC(C)CCN            CSC[C](C)CCN + [H]            4.135
cyclopropyl     CSCC(C)CC1CC1         CSC[C](C)CC1CC1 + [H]         4.135
H               CSCC(C)C              CSC[C](C)C + [H]              4.140
nitro           CSCC(C)C[N+](=O)[O-]  CSC[C](C)C[N+](=O)[O-] + [H]  4.145
ethyl           CCCC(C)CSC            CCC[C](C)CSC + [H]            4.147
fluoro          CSCC(C)CF             CSC[C](C)CF + [H]             4.157
cyano           CSCC(C)CC#N           CSC[C](C)CC#N + [H]           4.195
benzyl          CSCC(C)CCc1ccccc1     CSC[C](C)CCc1ccccc1 + [H]     4.200
hydroxy         CSCC(C)CO             CSC[C](C)CO + [H]             4.207